# Enthalpies of isomers of C8H13NO3 (computed, gas phase, 298.15 K, machine-learned potential, ±0.2 kcal/mol)

isomer: enthalpy above the lowest of these (kcal/mol)
- COCC(=O)/C=C/CNC(C)=O: 0.1
- COCC(=O)/C=C\CNC(C)=O: 0.0